# Conformers (calculated, gas phase, atoms numbered as in the SMILES, hydrogens last, ±0.4 kJ/mol)

## CC(C)[C@@H]1CCC[C@@H](Cl)C1

conformer: shape | energy above the lowest (kJ/mol)
- 1: C1-C2-C4-C5 -180°; C2 on C4 equatorial; Cl9 on C8 axial | 0.00
- 2: C1-C2-C4-C5 180°; C2 on C4 axial; Cl9 on C8 equatorial | 4.13
- 3: C1-C2-C4-C5 77°; C2 on C4 axial; Cl9 on C8 equatorial | 17.45
- 4: C1-C2-C4-C5 -72°; C2 on C4 axial; Cl9 on C8 equatorial | 17.82
- 5: C1-C2-C4-C5 -58° | 23.43

## CC(C)[C@@H]1CCC[C@H](Cl)C1

- 1: C1-C2-C4-C5 -57°; C2 on C4 equatorial; Cl9 on C8 equatorial | 0.00
- 2: C1-C2-C4-C5 -169°; C2 on C4 equatorial; Cl9 on C8 equatorial | 0.02
- 3: C1-C2-C4-C5 -55° | 24.14
- 4: C1-C2-C4-C5 -161° | 24.87
- 5: C1-C2-C4-C5 59° | 27.46

## CC(C)[C@@H]1CCC[C@H](F)C1

- 1: C1-C2-C4-C5 -180°; C2 on C4 equatorial; F9 on C8 equatorial | 0.00
- 2: C1-C2-C4-C5 -59° | 21.87
- 3: C1-C2-C4-C5 57° | 22.57
- 4: C1-C2-C4-C5 170° | 26.17
- 5: C1-C2-C4-C5 64° | 26.96

## CC(C)[C@@H]1CCC[C@H](N(C)C)C1

- 1: C1-C2-C4-C5 -167°; C7-C8-N9-C10 161°; C2 on C4 equatorial; N9 on C8 equatorial | 0.00
- 2: C1-C2-C4-C5 -56°; C7-C8-N9-C10 -54°; C2 on C4 equatorial; N9 on C8 equatorial | 0.18
- 3: C1-C2-C4-C5 -57°; C7-C8-N9-C10 160°; C2 on C4 equatorial; N9 on C8 equatorial | 0.30
- 4: C1-C2-C4-C5 74°; C7-C8-N9-C10 -169° | 21.52
- 5: C1-C2-C4-C5 -178°; C7-C8-N9-C10 73° | 22.28

## CC(C)[C@@H]1CCC[C@@H](N)C1

- 1: C1-C2-C4-C5 180°; C7-C8-N9-H26 -178°; C2 on C4 axial; N9 on C8 equatorial | 0.00
- 2: C1-C2-C4-C5 -72°; C7-C8-N9-H26 -179°; C2 on C4 axial; N9 on C8 equatorial | 13.64
- 3: C1-C2-C4-C5 76°; C7-C8-N9-H26 63°; C2 on C4 axial; N9 on C8 equatorial | 14.44
- 4: C1-C2-C4-C5 -177°; C7-C8-N9-H26 -52° | 16.01
- 5: C1-C2-C4-C5 -160°; C7-C8-N9-H26 -52° | 16.94

## CC(C)[C@@H]1CCC[C@H](N)C1

- 1: C1-C2-C4-C5 -57°; C7-C8-N9-H26 60°; C2 on C4 equatorial; N9 on C8 equatorial | 0.00
- 2: C1-C2-C4-C5 -168°; C7-C8-N9-H26 60°; C2 on C4 equatorial; N9 on C8 equatorial | 0.01
- 3: C1-C2-C4-C5 -168°; C7-C8-N9-H26 -180°; C2 on C4 equatorial; N9 on C8 equatorial | 0.88
- 4: C1-C2-C4-C5 -57°; C7-C8-N9-H26 -180°; C2 on C4 equatorial; N9 on C8 equatorial | 0.97
- 5: C1-C2-C4-C5 68°; C7-C8-N9-H26 68° | 23.21